**Bond dissociation enthalpies of CP(C)CS(N)(=O)=O (calculated, isolated molecules, 298.15 K, ±1.9 kJ/mol)**

bond,radicals formed,bond dissociation enthalpy (kJ/mol)
C-P,[CH3] + C[P]CS(N)(=O)=O,311.9
C-P,C[P]C + [CH2]S(N)(=O)=O,319.9
C-S,[CH2]P(C)C + N[S](=O)=O,295.6
N-S,CP(C)C[S](=O)=O + [NH2],314.7
C-H,[CH2]P(C)CS(N)(=O)=O + [H],412.9
C-H,CP(C)[CH]S(N)(=O)=O + [H],399.5
N-H,CP(C)CS([NH])(=O)=O + [H],448.3